# Computed effects of one substituent (isolated molecules, 298.15 K, machine-learned potential, ±0.5 kcal/mol)

## Bond dissociation enthalpy

{"substituent": "vinyl", "molecule": "C=CCCC(F)C=C", "product": "C=CCC[C](F)C=C + [H]", "bond_dissociation_enthalpy_kcal_per_mol": 84.2}
{"substituent": "formyl", "molecule": "C=CCCC(F)C=O", "product": "C=CCC[C](F)C=O + [H]", "bond_dissociation_enthalpy_kcal_per_mol": 87.1}
{"substituent": "isopropyl", "molecule": "C=CCCC(F)C(C)C", "product": "C=CCC[C](F)C(C)C + [H]", "bond_dissociation_enthalpy_kcal_per_mol": 98.3}
{"substituent": "chloro", "molecule": "C=CCCC(F)Cl", "product": "C=CCC[C](F)Cl + [H]", "bond_dissociation_enthalpy_kcal_per_mol": 98.5}
{"substituent": "hydroxy", "molecule": "C=CCCC(O)F", "product": "C=CCC[C](O)F + [H]", "bond_dissociation_enthalpy_kcal_per_mol": 98.5}
{"substituent": "H", "molecule": "C=CCCCF", "product": "C=CCC[CH]F + [H]", "bond_dissociation_enthalpy_kcal_per_mol": 99.8}

{"substituent": "aminomethyl", "molecule": "COc1cccc(NC(=O)CCN)c1", "product": "COc1c[c]cc(NC(=O)CCN)c1 + [H]", "bond_dissociation_enthalpy_kcal_per_mol": 111.6}
{"substituent": "acetamido", "molecule": "COc1cccc(NC(=O)CNC(C)=O)c1", "product": "COc1c[c]cc(NC(=O)CNC(C)=O)c1 + [H]", "bond_dissociation_enthalpy_kcal_per_mol": 112.7}
{"substituent": "amino", "molecule": "COc1cccc(NC(=O)CN)c1", "product": "COc1c[c]cc(NC(=O)CN)c1 + [H]", "bond_dissociation_enthalpy_kcal_per_mol": 112.7}
{"substituent": "dimethylamino", "molecule": "COc1cccc(NC(=O)CN(C)C)c1", "product": "COc1c[c]cc(NC(=O)CN(C)C)c1 + [H]", "bond_dissociation_enthalpy_kcal_per_mol": 112.7}
{"substituent": "carbamoyl", "molecule": "COc1cccc(NC(=O)CC(N)=O)c1", "product": "COc1c[c]cc(NC(=O)CC(N)=O)c1 + [H]", "bond_dissociation_enthalpy_kcal_per_mol": 112.7}
{"substituent": "cyclopropyl", "molecule": "COc1cccc(NC(=O)CC2CC2)c1", "product": "COc1c[c]cc(NC(=O)CC2CC2)c1 + [H]", "bond_dissociation_enthalpy_kcal_per_mol": 112.8}
{"substituent": "methoxy", "molecule": "COCC(=O)Nc1cccc(OC)c1", "product": "COCC(=O)Nc1c[c]cc(OC)c1 + [H]", "bond_dissociation_enthalpy_kcal_per_mol": 112.8}
{"substituent": "acetyl", "molecule": "COc1cccc(NC(=O)CC(C)=O)c1", "product": "COc1c[c]cc(NC(=O)CC(C)=O)c1 + [H]", "bond_dissociation_enthalpy_kcal_per_mol": 112.8}
{"substituent": "methyl", "molecule": "CCC(=O)Nc1cccc(OC)c1", "product": "CCC(=O)Nc1c[c]cc(OC)c1 + [H]", "bond_dissociation_enthalpy_kcal_per_mol": 112.8}
{"substituent": "ethyl", "molecule": "CCCC(=O)Nc1cccc(OC)c1", "product": "CCCC(=O)Nc1c[c]cc(OC)c1 + [H]", "bond_dissociation_enthalpy_kcal_per_mol": 112.8}
{"substituent": "phenyl", "molecule": "COc1cccc(NC(=O)Cc2ccccc2)c1", "product": "COc1c[c]cc(NC(=O)Cc2ccccc2)c1 + [H]", "bond_dissociation_enthalpy_kcal_per_mol": 112.8}
{"substituent": "methoxycarbonyl", "molecule": "COC(=O)CC(=O)Nc1cccc(OC)c1", "product": "COC(=O)CC(=O)Nc1c[c]cc(OC)c1 + [H]", "bond_dissociation_enthalpy_kcal_per_mol": 112.8}
{"substituent": "tert-butyl", "molecule": "COc1cccc(NC(=O)CC(C)(C)C)c1", "product": "COc1c[c]cc(NC(=O)CC(C)(C)C)c1 + [H]", "bond_dissociation_enthalpy_kcal_per_mol": 112.8}
{"substituent": "acetoxy", "molecule": "COc1cccc(NC(=O)COC(C)=O)c1", "product": "COc1c[c]cc(NC(=O)COC(C)=O)c1 + [H]", "bond_dissociation_enthalpy_kcal_per_mol": 112.8}
{"substituent": "vinyl", "molecule": "C=CCC(=O)Nc1cccc(OC)c1", "product": "C=CCC(=O)Nc1c[c]cc(OC)c1 + [H]", "bond_dissociation_enthalpy_kcal_per_mol": 112.8}
{"substituent": "H", "molecule": "COc1cccc(NC(C)=O)c1", "product": "COc1c[c]cc(NC(C)=O)c1 + [H]", "bond_dissociation_enthalpy_kcal_per_mol": 112.8}
{"substituent": "isopropyl", "molecule": "COc1cccc(NC(=O)CC(C)C)c1", "product": "COc1c[c]cc(NC(=O)CC(C)C)c1 + [H]", "bond_dissociation_enthalpy_kcal_per_mol": 112.8}
{"substituent": "carboxy", "molecule": "COc1cccc(NC(=O)CC(=O)O)c1", "product": "COc1c[c]cc(NC(=O)CC(=O)O)c1 + [H]", "bond_dissociation_enthalpy_kcal_per_mol": 112.8}
{"substituent": "formyl", "molecule": "COc1cccc(NC(=O)CC=O)c1", "product": "COc1c[c]cc(NC(=O)CC=O)c1 + [H]", "bond_dissociation_enthalpy_kcal_per_mol": 112.8}
{"substituent": "methylthio", "molecule": "COc1cccc(NC(=O)CSC)c1", "product": "COc1c[c]cc(NC(=O)CSC)c1 + [H]", "bond_dissociation_enthalpy_kcal_per_mol": 112.8}
{"substituent": "ethynyl", "molecule": "C#CCC(=O)Nc1cccc(OC)c1", "product": "C#CCC(=O)Nc1c[c]cc(OC)c1 + [H]", "bond_dissociation_enthalpy_kcal_per_mol": 112.8}
{"substituent": "mercapto", "molecule": "COc1cccc(NC(=O)CS)c1", "product": "COc1c[c]cc(NC(=O)CS)c1 + [H]", "bond_dissociation_enthalpy_kcal_per_mol": 112.9}
{"substituent": "fluoro", "molecule": "COc1cccc(NC(=O)CF)c1", "product": "COc1c[c]cc(NC(=O)CF)c1 + [H]", "bond_dissociation_enthalpy_kcal_per_mol": 112.9}
{"substituent": "hydroxymethyl", "molecule": "COc1cccc(NC(=O)CCO)c1", "product": "COc1c[c]cc(NC(=O)CCO)c1 + [H]", "bond_dissociation_enthalpy_kcal_per_mol": 112.9}
{"substituent": "chloro", "molecule": "COc1cccc(NC(=O)CCl)c1", "product": "COc1c[c]cc(NC(=O)CCl)c1 + [H]", "bond_dissociation_enthalpy_kcal_per_mol": 112.9}
{"substituent": "hydroxy", "molecule": "COc1cccc(NC(=O)CO)c1", "product": "COc1c[c]cc(NC(=O)CO)c1 + [H]", "bond_dissociation_enthalpy_kcal_per_mol": 112.9}
{"substituent": "bromo", "molecule": "COc1cccc(NC(=O)CBr)c1", "product": "COc1c[c]cc(NC(=O)CBr)c1 + [H]", "bond_dissociation_enthalpy_kcal_per_mol": 113.0}
{"substituent": "trifluoromethyl", "molecule": "COc1cccc(NC(=O)CC(F)(F)F)c1", "product": "COc1c[c]cc(NC(=O)CC(F)(F)F)c1 + [H]", "bond_dissociation_enthalpy_kcal_per_mol": 113.0}
{"substituent": "methylsulfonyl", "molecule": "COc1cccc(NC(=O)CS(C)(=O)=O)c1", "product": "COc1c[c]cc(NC(=O)CS(C)(=O)=O)c1 + [H]", "bond_dissociation_enthalpy_kcal_per_mol": 113.0}
{"substituent": "nitro", "molecule": "COc1cccc(NC(=O)C[N+](=O)[O-])c1", "product": "COc1c[c]cc(NC(=O)C[N+](=O)[O-])c1 + [H]", "bond_dissociation_enthalpy_kcal_per_mol": 113.1}
{"substituent": "cyano", "molecule": "COc1cccc(NC(=O)CC#N)c1", "product": "COc1c[c]cc(NC(=O)CC#N)c1 + [H]", "bond_dissociation_enthalpy_kcal_per_mol": 113.1}

## Deprotonation enthalpy

{"substituent": "nitro", "molecule": "CC(=O)N1CC([N+](=O)[O-])CC1=O", "product": "CC(=O)N1C[C-]([N+](=O)[O-])CC1=O", "deprotonation_enthalpy_kcal_per_mol": 340.5}
{"substituent": "formyl", "molecule": "CC(=O)N1CC(C=O)CC1=O", "product": "CC(=O)N1C[C-](C=O)CC1=O", "deprotonation_enthalpy_kcal_per_mol": 349.2}
{"substituent": "acetyl", "molecule": "CC(=O)C1CC(=O)N(C(C)=O)C1", "product": "CC(=O)[C-]1CC(=O)N(C(C)=O)C1", "deprotonation_enthalpy_kcal_per_mol": 352.7}
{"substituent": "carboxy", "molecule": "CC(=O)N1CC(C(=O)O)CC1=O", "product": "CC(=O)N1C[C-](C(=O)O)CC1=O", "deprotonation_enthalpy_kcal_per_mol": 353.5}
{"substituent": "methylsulfonyl", "molecule": "CC(=O)N1CC(S(C)(=O)=O)CC1=O", "product": "CC(=O)N1C[C-](S(C)(=O)=O)CC1=O", "deprotonation_enthalpy_kcal_per_mol": 355.6}
{"substituent": "methoxycarbonyl", "molecule": "COC(=O)C1CC(=O)N(C(C)=O)C1", "product": "COC(=O)[C-]1CC(=O)N(C(C)=O)C1", "deprotonation_enthalpy_kcal_per_mol": 356.5}
{"substituent": "cyano", "molecule": "CC(=O)N1CC(C#N)CC1=O", "product": "CC(=O)N1C[C-](C#N)CC1=O", "deprotonation_enthalpy_kcal_per_mol": 358.0}
{"substituent": "carbamoyl", "molecule": "CC(=O)N1CC(C(N)=O)CC1=O", "product": "CC(=O)N1C[C-](C(N)=O)CC1=O", "deprotonation_enthalpy_kcal_per_mol": 360.1}